Reaction enthalpies from bond strengths, computed (gas phase, 298.15 K, bond dissociation enthalpies in kJ/mol, ±1.9 kJ/mol)

CN(C=O)CCCl + Cl → O=CCl + CNCCCl: ΔH 79.5 kJ/mol
  broken: C-N in CN(C=O)CCCl 392.4, Cl-H in Cl 431.1
  formed: C-Cl in O=CCl 347.1, N-H in CNCCCl 396.9